A relaxed molecule: calculated positions (Å); atoms in no particular order

atom x y z
C1 -0.721 -0.715 1.309
O2 -1.917 -0.669 1.127
O3 0.922 -2.427 1.349
C4 -0.385 0.790 -2.627
O5 0.147 2.091 0.473
C6 0.994 2.583 1.519
C7 0.887 1.151 1.259
C8 0.098 -0.381 -1.821
H9 0.701 -0.281 2.828
H10 0.467 3.005 2.365
H11 0.283 0.931 -3.473
H12 0.366 -3.012 -1.058
H13 -0.327 1.673 -1.993
N14 -0.816 -1.350 -1.540
H15 1.867 3.122 1.179
C16 0.048 0.268 2.149
C17 0.055 -1.891 0.702
C18 -0.436 -2.411 -0.638
H19 -1.404 0.663 -2.986
H20 1.682 0.661 0.709
H21 -1.304 -3.043 -0.464
O22 1.247 -0.480 -1.415
H23 -0.667 0.867 2.709
H24 -1.790 -1.145 -1.661

SMILES: CC(=O)NCC(=O)C(=O)C[C@@H]1CO1